## Conformers, computed (isolated molecules, atoms numbered as in the SMILES, hydrogens last, ±0.1 kcal/mol)

### N#C[C@@](N)(O)CC=O

conformer: shape, ΔE (kcal/mol)
- 1: C2-C3-N4-H9 175°; C2-C3-O5-H11 65°; C2-C3-C6-C7 -67°; C3-C6-C7-O8 -12°; hydrogen bond O5-H···O8 1.98 Å, 0.00
- 2: C2-C3-N4-H9 59°; C2-C3-O5-H11 179°; C2-C3-C6-C7 -176°; C3-C6-C7-O8 6°; hydrogen bond O5-H···O8 2.14 Å, 0.64
- 3: C2-C3-N4-H9 51°; C2-C3-O5-H11 -160°; C2-C3-C6-C7 64°; C3-C6-C7-O8 15°; hydrogen bond N4-H···O8 2.15 Å, 1.64
- 4: C2-C3-N4-H9 66°; C2-C3-O5-H11 171°; C2-C3-C6-C7 -171°; C3-C6-C7-O8 22°; hydrogen bond O5-H···O8 1.93 Å, 1.82
- 5: C2-C3-N4-H9 53°; C2-C3-O5-H11 -67°; C2-C3-C6-C7 177°; C3-C6-C7-O8 -15°; hydrogen bond N4-H···O8 2.15 Å, 1.98

14
N#C[C@@](N)(O)CC=O conformer 1, 0.00 kcal/mol
N 0.468 2.636 0.757
C 0.424 1.485 0.667
C 0.348 0.003 0.532
N 1.640 -0.526 0.852
O -0.630 -0.506 1.412
C 0.019 -0.348 -0.919
C -1.353 0.078 -1.367
O -2.225 0.455 -0.618
H 1.584 -1.537 0.849
H 1.905 -0.240 1.786
H -1.484 -0.162 1.116
H 0.078 -1.435 -1.031
H 0.766 0.082 -1.587
H -1.541 0.017 -2.450

14
N#C[C@@](N)(O)CC=O conformer 2, 0.64 kcal/mol
N -0.134 2.485 -1.977
C -0.251 1.531 -1.337
C -0.354 0.324 -0.483
N -1.388 0.564 0.491
O -0.600 -0.744 -1.379
C 0.987 0.133 0.232
C 1.042 -1.113 1.067
O 0.167 -1.949 1.103
H -2.265 0.751 0.024
H -1.507 -0.262 1.064
H -0.650 -1.537 -0.833
H 1.791 0.069 -0.505
H 1.203 0.992 0.870
H 1.959 -1.244 1.663

14
N#C[C@@](N)(O)CC=O conformer 3, 1.64 kcal/mol
N 0.939 2.551 -0.662
C 0.298 1.595 -0.555
C -0.499 0.352 -0.358
N -1.247 0.341 0.873
O -1.400 0.317 -1.439
C 0.438 -0.854 -0.417
C 1.478 -0.938 0.670
O 1.455 -0.294 1.691
H -1.787 1.194 0.951
H -0.609 0.296 1.660
H -2.111 -0.269 -1.158
H 0.934 -0.871 -1.388
H -0.175 -1.758 -0.355
H 2.287 -1.663 0.487

14
N#C[C@@](N)(O)CC=O conformer 4, 1.82 kcal/mol
N 1.856 -1.444 -2.050
C 1.130 -0.770 -1.453
C 0.269 0.087 -0.590
N 1.003 1.202 -0.021
O -0.747 0.568 -1.417
C -0.268 -0.779 0.553
C -1.328 -0.096 1.380
O -2.007 0.829 0.999
H 1.289 1.821 -0.769
H 1.837 0.886 0.457
H -1.377 1.002 -0.822
H 0.547 -1.093 1.207
H -0.712 -1.691 0.145
H -1.491 -0.521 2.383

### C=CN[C@@H](C=C)[Si](C)(C)C

- 1: C1-C2-N3-C4 10°; C2-N3-C4-C5 71°; N3-C4-C5-C6 14°; N3-C4-Si7-C8 66°, 0.00
- 2: C1-C2-N3-C4 -155°; C2-N3-C4-C5 67°; N3-C4-C5-C6 11°; N3-C4-Si7-C8 -173°, 0.61
- 3: C1-C2-N3-C4 13°; C2-N3-C4-C5 64°; N3-C4-C5-C6 -141°; N3-C4-Si7-C8 61°, 0.76
- 4: C1-C2-N3-C4 -12°; C2-N3-C4-C5 144°; N3-C4-C5-C6 6°; N3-C4-Si7-C8 -58°, 1.59